Calculated reaction energies (gas phase, 298.15 K, machine-learned potential, ±0.8 kcal/mol)

| reaction | type | reaction enthalpy (kcal/mol) | ΔG (kcal/mol) |
| --- | --- | --- | --- |
| CCC(=O)Nc1cccc(F)c1 + ClCl -> O=C(CCCl)Nc1cccc(F)c1 + Cl | chlorination of a saturated carbon | -28.1 | -26.7 |
| CCC(=O)Nc1cccc(F)c1 + O[N+](=O)[O-] -> CCC(=O)Nc1cc(F)cc([N+](=O)[O-])c1 + O | nitration of the aromatic ring with nitric acid | -29.3 | -27.8 |
| [N-]=[N+]=NC(=O)c1ccc(CN)o1 + ClCl -> [N-]=[N+]=NC(=O)c1ccc(C(N)Cl)o1 + Cl | chlorination of a saturated carbon | -32.0 | -31.1 |
| [N-]=[N+]=NC(=O)c1ccc(CN)o1 + O[N+](=O)[O-] -> [N-]=[N+]=NC(=O)c1oc(CN)cc1[N+](=O)[O-] + O | nitration of the aromatic ring with nitric acid | -19.4 | -18.1 |
| COc1ccc2nc(F)[nH]c2c1 + O[N+](=O)[O-] -> COc1cc2[nH]c(F)nc2cc1[N+](=O)[O-] + O | nitration of the aromatic ring with nitric acid | -24.3 | -23.0 |
| COc1ccc2nc(F)[nH]c2c1 + O[N+](=O)[O-] -> COc1cc([N+](=O)[O-])c2nc(F)[nH]c2c1 + O | nitration of the aromatic ring with nitric acid | -25.4 | -24.0 |
| O=C(O)c1cc2cccc(C(F)(F)F)c2[nH]1 + ClCl -> O=C(O)c1cc2cc(Cl)cc(C(F)(F)F)c2[nH]1 + Cl | chlorination of the aromatic ring | -28.0 | -27.6 |
| O=C(O)c1cc2cccc(C(F)(F)F)c2[nH]1 + O[N+](=O)[O-] -> O=C(O)c1cc2ccc([N+](=O)[O-])c(C(F)(F)F)c2[nH]1 + O | nitration of the aromatic ring with nitric acid | -22.2 | -20.5 |
| CSCNCCl + ClCl -> CSC(Cl)NCCl + Cl | chlorination of a saturated carbon | -29.0 | -28.2 |
| CSCNCCl + OO -> CS(=O)CNCCl + O | oxidation of the sulfur atom with hydrogen peroxide | -50.7 | -49.2 |
| CN(C)c1cc(N)no1 + O[N+](=O)[O-] -> CN(C)c1onc(N)c1[N+](=O)[O-] + O | nitration of the aromatic ring with nitric acid | -28.9 | -27.3 |
| CN(C)c1cc(N)no1 + ClCl -> CN(C)c1onc(N)c1Cl + Cl | chlorination of the aromatic ring | -24.2 | -23.7 |
| C=COC(C=CF)C(=O)OC + O -> COC(=O)C(C=CF)OC(C)O | addition of water to the C=C bond | -18.4 | -6.9 |
| C=COC(C=CF)C(=O)OC + C -> C=CF + C=COC(C)C(=O)OC | exchange of groups with methane | 1.2 | -0.5 |